**Proton affinity by substituent, computed (isolated molecules, 298.15 K, machine-learned potential, ±2 kJ/mol)**

substituent	molecule	product	proton affinity (kJ/mol)
nitro	O=C(NC[N+](=O)[O-])c1ccccc1	O=[N+]([O-])CNC(=[OH+])c1ccccc1	857
cyano	N#CCNC(=O)c1ccccc1	N#CCNC(=[OH+])c1ccccc1	866
fluoro	O=C(NCF)c1ccccc1	[OH+]=C(NCF)c1ccccc1	875
trifluoromethyl	O=C(NCC(F)(F)F)c1ccccc1	[OH+]=C(NCC(F)(F)F)c1ccccc1	878
chloro	O=C(NCCl)c1ccccc1	[OH+]=C(NCCl)c1ccccc1	879
bromo	O=C(NCBr)c1ccccc1	[OH+]=C(NCBr)c1ccccc1	880
hydroxy	O=C(NCO)c1ccccc1	OCNC(=[OH+])c1ccccc1	885
mercapto	O=C(NCS)c1ccccc1	[OH+]=C(NCS)c1ccccc1	893
methylsulfonyl	CS(=O)(=O)CNC(=O)c1ccccc1	CS(=O)(=O)CNC(=[OH+])c1ccccc1	895
methoxy	COCNC(=O)c1ccccc1	COCNC(=[OH+])c1ccccc1	899
ethynyl	C#CCNC(=O)c1ccccc1	C#CCNC(=[OH+])c1ccccc1	901
formyl	O=CCNC(=O)c1ccccc1	O=CCNC(=[OH+])c1ccccc1	902
methylthio	CSCNC(=O)c1ccccc1	CSCNC(=[OH+])c1ccccc1	903
carboxy	O=C(O)CNC(=O)c1ccccc1	O=C(O)CNC(=[OH+])c1ccccc1	906
H	CNC(=O)c1ccccc1	CNC(=[OH+])c1ccccc1	911
vinyl	C=CCNC(=O)c1ccccc1	C=CCNC(=[OH+])c1ccccc1	914
acetyl	CC(=O)CNC(=O)c1ccccc1	CC(=O)CNC(=[OH+])c1ccccc1	915
methyl	CCNC(=O)c1ccccc1	CCNC(=[OH+])c1ccccc1	916
dimethylamino	CN(C)CNC(=O)c1ccccc1	CN(C)CNC(=[OH+])c1ccccc1	917
ethyl	CCCNC(=O)c1ccccc1	CCCNC(=[OH+])c1ccccc1	918
isopropyl	CC(C)CNC(=O)c1ccccc1	CC(C)CNC(=[OH+])c1ccccc1	920
methoxycarbonyl	COC(=O)CNC(=O)c1ccccc1	COC(=O)CNC(=[OH+])c1ccccc1	921
tert-butyl	CC(C)(C)CNC(=O)c1ccccc1	CC(C)(C)CNC(=[OH+])c1ccccc1	923
acetoxy	CC(=O)OCNC(=O)c1ccccc1	CC(=O)OCNC(=[OH+])c1ccccc1	923
cyclopropyl	O=C(NCC1CC1)c1ccccc1	[OH+]=C(NCC1CC1)c1ccccc1	924
phenyl	O=C(NCc1ccccc1)c1ccccc1	[OH+]=C(NCc1ccccc1)c1ccccc1	924
benzyl	O=C(NCCc1ccccc1)c1ccccc1	[OH+]=C(NCCc1ccccc1)c1ccccc1	927
carbamoyl	NC(=O)CNC(=O)c1ccccc1	NC(=O)CNC(=[OH+])c1ccccc1	933
amino	NCNC(=O)c1ccccc1	NCNC(=[OH+])c1ccccc1	936
hydroxymethyl	O=C(NCCO)c1ccccc1	OCCNC(=[OH+])c1ccccc1	938
acetamido	CC(=O)NCNC(=O)c1ccccc1	CC(=O)NCNC(=[OH+])c1ccccc1	949

substituent	molecule	product	proton affinity (kJ/mol)
nitro	O=CCOC(=O)NC[N+](=O)[O-]	O=CC[OH+]C(=O)NC[N+](=O)[O-]	725
cyano	N#CCNC(=O)OCC=O	N#CCNC(=O)[OH+]CC=O	737
trifluoromethyl	O=CCOC(=O)NCC(F)(F)F	O=CC[OH+]C(=O)NCC(F)(F)F	748
fluoro	O=CCOC(=O)NCF	O=CC[OH+]C(=O)NCF	750
chloro	O=CCOC(=O)NCCl	O=CC[OH+]C(=O)NCCl	752
bromo	O=CCOC(=O)NCBr	O=CC[OH+]C(=O)NCBr	753
methylthio	CSCNC(=O)OCC=O	CSCNC(=O)[OH+]CC=O	765
mercapto	O=CCOC(=O)NCS	O=CC[OH+]C(=O)NCS	768
ethynyl	C#CCNC(=O)OCC=O	C#CCNC(=O)[OH+]CC=O	769
methoxycarbonyl	COC(=O)CNC(=O)OCC=O	COC(=O)CNC(=O)[OH+]CC=O	773
H	CNC(=O)OCC=O	CNC(=O)[OH+]CC=O	776
hydroxy	O=CCOC(=O)NCO	O=CC[OH+]C(=O)NCO	777
vinyl	C=CCNC(=O)OCC=O	C=CCNC(=O)[OH+]CC=O	779
methyl	CCNC(=O)OCC=O	CCNC(=O)[OH+]CC=O	781
ethyl	CCCNC(=O)OCC=O	CCCNC(=O)[OH+]CC=O	783
isopropyl	CC(C)CNC(=O)OCC=O	CC(C)CNC(=O)[OH+]CC=O	783
tert-butyl	CC(C)(C)CNC(=O)OCC=O	CC(C)(C)CNC(=O)[OH+]CC=O	786
cyclopropyl	O=CCOC(=O)NCC1CC1	O=CC[OH+]C(=O)NCC1CC1	787
phenyl	O=CCOC(=O)NCc1ccccc1	O=CC[OH+]C(=O)NCc1ccccc1	791
benzyl	O=CCOC(=O)NCCc1ccccc1	O=CC[OH+]C(=O)NCCc1ccccc1	798